Tautomeric equilibria (computed, isolated molecules, 298.15 K, from a machine-learned potential, ±0.02 eV)

{"tautomer_a": "CC(=O)c1cc2cccc(O)c2[nH]1", "tautomer_b": "CC(=O)c1cc2c([nH]1)C(=O)C=CC2", "delta_h_a_to_b_ev": 0.349, "delta_g_a_to_b_ev": 0.340}
{"tautomer_a": "CC(=O)c1cc2cccc(O)c2[nH]1", "tautomer_b": "CC(=O)C1=CC2=CC=CC(=O)C2N1", "delta_h_a_to_b_ev": 1.446, "delta_g_a_to_b_ev": 1.438}
{"tautomer_a": "CC(=O)c1cc2cccc(O)c2[nH]1", "tautomer_b": "CC(=O)C1=NC2C(=O)C=CCC2=C1", "delta_h_a_to_b_ev": 1.554, "delta_g_a_to_b_ev": 1.533}
{"tautomer_a": "CC(=O)c1cc2cccc(O)c2[nH]1", "tautomer_b": "CC(=O)C1=CC2C=CCC(=O)C2=N1", "delta_h_a_to_b_ev": 1.911, "delta_g_a_to_b_ev": 1.882}